Reaction enthalpies from bond strengths (computed, isolated molecules, 298.15 K, bond dissociation enthalpies in kJ/mol, from a machine-learned potential, ±3 kJ/mol)

COCOC(=O)CCc1ccccc1 + hydrogen sulfide, S -> SCCc1ccccc1 + COCOC=O: ΔH 48.4 kJ/mol
  broken: C-C in COCOC(=O)CCc1ccccc1 392.7, S-H in hydrogen sulfide, S 380.5
  formed: C-S in SCCc1ccccc1 317.4, C-H in COCOC=O 407.4